Reaction enthalpies from bond strengths (calculated, isolated molecules, 298.15 K, bond dissociation enthalpies in kcal/mol, ±0.5 kcal/mol)

CS(=O)CC(Cl)C(F)F + hydrogen peroxide, OO → OC(F)F + CS(=O)CC(O)Cl; broken C-C in CS(=O)CC(Cl)C(F)F 89.3, O-O in hydrogen peroxide, OO 50.1; formed C-O in OC(F)F 111.9, C-O in CS(=O)CC(O)Cl 95.3; ΔH 139.4 - 207.2 = -67.8 kcal/mol